Reaction enthalpies from bond strengths, calculated (gas phase, 298.15 K, bond dissociation enthalpies in kcal/mol, ±0.5 kcal/mol)

COC(=N)C[N+](=O)[O-] + [H][H] -> C + N=C(O)C[N+](=O)[O-]: ΔH -22.2 kcal/mol
  broken: C-O in COC(=N)C[N+](=O)[O-] 80.2, H-H in [H][H] 104.1
  formed: C-H in C 104.7, O-H in N=C(O)C[N+](=O)[O-] 101.8

CC#CC=C=CCC(F)(F)F + F -> FC=C=CCC(F)(F)F + C#CC: ΔH 20.4 kcal/mol
  broken: C-C in CC#CC=C=CCC(F)(F)F 115.0, F-H in F 136.3
  formed: C-F in FC=C=CCC(F)(F)F 97.5, C-H in C#CC 133.4